**Enthalpies of isomers, computed (gas phase, 298.15 K)**

C8H12N2O (±0.9 kJ/mol):

isomer: enthalpy above the lowest of these (kJ/mol)
C=C[C@H](CN)OC/C=C\C#N: 0
C=C[C@H](CN)OC/C=C/C#N: 0

C3H7BO2S (±0.7 kJ/mol):

OB(O)C/C=C/S: 6
OB(O)C/C=C\S: 0

C13H24SSi (±1 kJ/mol):

C[Si](C)(C)[C@H]1[C@H]2CCC[C@@]23CCCS[C@H]13: 238
C[Si](C)(C)[C@H]1[C@@H]2CCC[C@]23CCCS[C@@H]13: 234
C[Si](C)(C)[C@H]1[C@@H]2CCC[C@]23CCCS[C@H]13: 91
C[Si](C)(C)[C@H]1[C@@H]2CCC[C@@]23CCCS[C@@H]13: 0

C5H11N2OP (±0.8 kJ/mol):

CP(C)[N@]1C[C@@H]1C(N)=O: 21
CP(C)[N@]1C[C@H]1C(N)=O: 0

C7H13F (±1.5 kJ/mol):

CC(C)[C@H]1[C@H](C)[C@@H]1F: 122
C[C@H](F)CCC1CC1: 113
C=CCCCCCF: 109
CC(C)(C)C/C=C\F: 85
C[C@@H]1CC[C@@H](F)CC1: 0

C10H13F3N4O2 (±3 kJ/mol):

FC(F)(F)c1nnc(OCN2CC[C@H]3NCC[C@H]32)o1: 159
O=C(OCCC1CCCC1)n1nnc(C(F)(F)F)n1: 136
CC(=O)[C@H]1CC[C@H](COc2ncn(C(F)(F)F)n2)N1: 80
O=C(COC(F)(F)F)N[C@H]1CCCc2[nH]nnc2C1: 15
CCO[C@H]1Cc2nnn(C(N)=O)c2C[C@H]1C(F)(F)F: 0

C8H8N2O3 (±2 kJ/mol):

O=CCNc1cccc([N+](=O)[O-])c1: 449
O=Cc1cccc(NC[N+](=O)[O-])c1: 432
NCC(=O)c1cccc([N+](=O)[O-])c1: 423
Nc1cccc(C(=O)C[N+](=O)[O-])c1: 411
O=C(C[N+](=O)[O-])Nc1ccccc1: 378
CNC(=O)c1cccc([N+](=O)[O-])c1: 372
O=C(NC[N+](=O)[O-])c1ccccc1: 367
NC(=O)Cc1cccc(ON=O)c1: 348
CC(=O)Oc1cccnc1C(N)=O: 80
CC(=O)Nc1ncccc1C(=O)O: 45
NC(=O)c1cccnc1CC(=O)O: 43
NC(=O)N(C(=O)O)c1ccccc1: 0

C8H10N4O2 (±3 kJ/mol):

O=C(N[C@H]1CO1)[C@@H]1Cc2c[nH]nc2N1: 263
O=C[C@H]1NC[C@@H](CO)c2nncnc21: 255
O=C(Nc1nccnn1)[C@H]1CCCO1: 204
CC(=O)Nc1cnc(NC(C)=O)nc1: 0